Proton affinities of CC(=O)c1cnncn1, computed (isolated molecules, 298.15 K, machine-learned potential, ±0.5 kcal/mol)

| ion formed | atom | proton affinity (kcal/mol) |
| --- | --- | --- |
| CC(=O)c1cn[nH+]cn1 | N | 206.1 |
| CC(=O)c1c[nH+]ncn1 | N | 205.0 |
| CC(=O)c1cnnc[nH+]1 | N | 199.2 |
| CC(=[OH+])c1cnncn1 | O | 190.3 |